**Geometry, calculated (gas phase, Å, at the energy minimum)**

**C=CCC[C@@H](C)C(C)=O, C8H14O**

23
C=CCC[C@@H](C)C(C)=O
H -1.129 -1.290 1.528
H -2.391 1.848 -0.003
H -0.055 -2.895 -0.322
H -2.849 0.395 0.885
H 2.289 -1.299 -1.474
C -0.771 0.410 0.285
C 0.942 -1.376 0.930
H -1.877 1.642 1.674
H 0.742 1.229 -2.035
H -0.968 -0.107 -0.658
C 0.284 1.472 0.022
C -0.309 -0.593 1.334
H -0.111 -0.059 2.264
H 1.296 -2.611 -2.317
H 1.013 2.879 -1.418
H 1.783 -0.692 0.809
H 1.200 -2.056 1.745
O 1.013 1.874 0.903
C 0.358 2.014 -1.381
H -0.637 2.274 -1.744
C 1.478 -2.016 -1.434
C 0.749 -2.164 -0.328
C -2.051 1.120 0.733

Rotational constants (GHz): 2.022, 1.149, 0.973

**C=CCC[C@@H](C)C(F)(F)F, C7H11F3**

21
C=CCC[C@@H](C)C(F)(F)F
C 1.901 -0.641 0.794
H 1.477 1.332 0.122
C -2.058 -0.683 -1.081
H 0.197 0.662 -1.905
H -0.764 -0.891 0.536
C 1.962 -0.333 2.089
H 1.797 0.681 2.431
H -2.243 1.112 0.904
F -2.362 0.125 -2.108
H 0.535 -1.029 -1.580
F -1.782 -1.887 -1.602
C 1.594 0.333 -0.300
H 2.440 0.380 -0.989
H -1.382 1.958 -0.387
C -1.296 1.184 0.375
H 2.069 -1.670 0.488
H -0.536 1.490 1.090
F -3.175 -0.826 -0.354
C -0.913 -0.151 -0.254
C 0.354 -0.063 -1.105
H 2.184 -1.080 2.837

Rotational constants (GHz): 2.325, 0.706, 0.686

**C=CCC[C@@H](C)N, C6H13N**

20
C=CCC[C@@H](C)N
H 0.080 1.474 -1.243
H 0.331 -0.176 2.552
H -1.778 -0.789 -0.361
H 1.313 0.058 0.297
C -0.109 -1.302 -1.579
C 0.468 0.641 0.687
C 1.007 1.931 1.276
H -1.748 0.005 -1.922
H 1.548 2.504 0.523
H -0.724 -2.965 -0.440
H -0.454 -1.032 1.424
H -1.266 1.598 -0.112
H 0.187 2.540 1.656
C -0.477 0.934 -0.471
C -0.028 -2.567 -1.168
N -0.255 -0.088 1.732
H 0.605 -0.942 -2.313
C -1.117 -0.312 -1.087
H 0.724 -3.241 -1.553
H 1.692 1.729 2.101

Rotational constants (GHz): 4.503, 1.498, 1.346

**C=CCC[C@@H](C)NC(C)=O, C8H15NO**

25
C=CCC[C@@H](C)NC(C)=O
H -2.677 0.977 0.322
H 2.359 1.027 0.192
H 0.561 -4.171 -1.650
C -1.948 1.775 0.424
C -0.120 0.218 1.174
C 0.213 -2.331 -0.651
C 1.542 1.102 -0.529
H 1.138 2.110 -0.473
H -0.151 2.382 1.386
H -0.817 -0.607 1.324
C 0.918 -3.661 -0.759
H 0.647 -4.267 0.103
H -1.351 3.676 -0.259
H 1.993 -1.402 -0.284
H -1.270 1.518 2.421
C -2.066 2.866 -0.331
O -0.998 -2.232 -0.761
H 0.686 0.104 1.904
C -0.849 1.542 1.413
H 2.002 -3.568 -0.802
C 0.462 0.078 -0.231
H -0.349 0.183 -0.951
N 1.009 -1.257 -0.421
H -2.879 2.983 -1.033
H 1.947 0.956 -1.530

Rotational constants (GHz): 2.323, 0.677, 0.610